## Electron affinities of radicals, computed (gas phase, 298.15 K, ±2 kJ/mol)

radical: anion, electron affinity (kJ/mol)
CC(=O)C1CCCC(C(C)C)[N]1: CC(=O)C1CCCC(C(C)C)[N-]1, 136.5
CC(=O)N[CH]C(=O)NCC(C)(C)C: CC(=O)N[CH-]C(=O)NCC(C)(C)C, 144.5
[CH2]C(=O)C1CCCC(C(C)C)N1: [CH2-]C(=O)C1CCCC(C(C)C)N1, 197.7
[CH2]C(=O)NCC(=O)NCC(C)(C)C: [CH2-]C(=O)NCC(=O)NCC(C)(C)C, 210.1
[CH2]S(=O)(=O)c1ccc2cccc(OC)c2c1: [CH2-]S(=O)(=O)c1ccc2cccc(OC)c2c1, 228.2
CC(=O)NCC(=O)[N]CC(C)(C)C: CC(=O)NCC(=O)[N-]CC(C)(C)C, 313.0
CC(=O)[N]CC(=O)NCC(C)(C)C: CC(=O)[N-]CC(=O)NCC(C)(C)C, 320.3
N#CC1=Nc2ccc(C3CC3)cc2[N]1: N#Cc1nc2ccc(C3CC3)cc2[n-]1, 356.3